## Geometry (computed, isolated molecules, Å, at the energy minimum)

### C[S@](=O)/C=C/C=C/C=C\CCl, C8H11ClOS

Rotational constants (GHz): 2.087, 0.201, 0.193

22
C[S@](=O)/C=C/C=C/C=C\CCl
C 0.163 4.451 1.350
S -1.289 3.388 1.393
O -1.188 2.575 2.625
C -0.808 2.354 0.038
C -0.601 1.049 0.252
C -0.267 0.104 -0.789
C -0.036 -1.201 -0.545
C 0.301 -2.143 -1.590
C 0.527 -3.460 -1.440
C 0.462 -4.209 -0.158
Cl 2.083 -4.863 0.261
H 0.212 4.956 0.386
H 0.044 5.178 2.148
H 1.042 3.833 1.517
H -0.772 2.821 -0.939
H -0.688 0.689 1.273
H -0.201 0.475 -1.807
H -0.103 -1.550 0.479
H 0.374 -1.731 -2.590
H 0.787 -4.046 -2.312
H 0.149 -3.598 0.680
H -0.192 -5.073 -0.235

### C[S@](=O)/C=C/C=C/C=C/CN, C8H13NOS

Rotational constants (GHz): 4.282, 0.216, 0.211

24
C[S@](=O)/C=C/C=C/C=C/CN
C -0.845 -0.269 5.279
S 0.312 -1.302 4.367
O 1.591 -0.560 4.306
C -0.477 -1.127 2.792
C 0.191 -0.560 1.779
C -0.331 -0.427 0.438
C 0.358 0.161 -0.559
C -0.142 0.294 -1.911
C 0.547 0.875 -2.904
C 0.042 1.005 -4.303
N 1.002 0.405 -5.230
H -0.506 -0.253 6.312
H -0.820 0.730 4.849
H -1.842 -0.701 5.218
H -1.464 -1.565 2.697
H 1.186 -0.179 1.988
H -1.322 -0.823 0.239
H 1.347 0.556 -0.353
H -1.131 -0.107 -2.113
H 1.542 1.263 -2.715
H -0.038 2.063 -4.561
H -0.965 0.578 -4.363
H 0.703 0.536 -6.186
H 1.061 -0.592 -5.068

### C[S@](=O)/C=C/C=C/C=C\CN, C8H13NOS

Rotational constants (GHz): 2.773, 0.250, 0.238

24
C[S@](=O)/C=C/C=C/C=C\CN
C 4.637 -0.088 -2.146
S 3.059 -0.491 -2.911
O 2.421 0.793 -3.278
C 2.274 -1.069 -1.433
C 1.181 -0.441 -0.982
C 0.427 -0.861 0.177
C -0.669 -0.206 0.609
C -1.436 -0.628 1.763
C -2.532 -0.028 2.257
C -3.198 1.200 1.726
N -4.601 0.895 1.434
H 5.073 -0.990 -1.721
H 5.278 0.303 -2.932
H 4.462 0.665 -1.381
H 2.680 -1.972 -0.992
H 0.851 0.439 -1.525
H 0.766 -1.742 0.711
H -0.991 0.672 0.061
H -1.078 -1.522 2.262
H -3.020 -0.472 3.116
H -2.649 1.605 0.872
H -3.188 1.966 2.503
H -4.657 0.241 0.664
H -5.090 1.732 1.146

### C[S@](=O)/C=C/C=C\C=C\CN, C8H13NOS

Rotational constants (GHz): 2.019, 0.288, 0.264

24
C[S@](=O)/C=C/C=C\C=C\CN
C -3.037 1.280 -3.493
S -1.920 -0.130 -3.448
O -2.417 -1.037 -2.389
C -0.534 0.749 -2.782
C -0.040 0.384 -1.593
C 1.126 0.997 -0.991
C 1.647 0.662 0.209
C 1.139 -0.352 1.110
C 1.728 -0.640 2.280
C 1.237 -1.682 3.230
N 1.058 -1.094 4.559
H -3.985 0.922 -3.886
H -3.154 1.653 -2.478
H -2.623 2.045 -4.149
H -0.096 1.511 -3.416
H -0.560 -0.413 -1.074
H 1.611 1.780 -1.561
H 2.529 1.195 0.545
H 0.250 -0.903 0.825
H 2.610 -0.089 2.591
H 1.992 -2.465 3.324
H 0.334 -2.148 2.821
H 0.304 -0.420 4.538
H 0.801 -1.805 5.228